## Conformers (calculated, isolated molecules, atoms numbered as in the SMILES, hydrogens last, machine-learned potential, ±0.4 kJ/mol)

### C#CC[Si@](C)(CCCO)n1nnc([P@](C)CF)n1

{"conformer": "1", "shape": "C2-C3-Si4-C5 64°; C3-Si4-C6-C7 -20°; Si4-C6-C7-C8 -77°; C6-C7-C8-O9 66°; C7-C8-O9-H31 -93°; hydrogen bond O9-H···N18 1.90 Å", "energy_above_the_lowest_kj_per_mol": 0.0}
{"conformer": "2", "shape": "C2-C3-Si4-C5 -56°; C3-Si4-C6-C7 -90°; Si4-C6-C7-C8 76°; C6-C7-C8-O9 -56°; C7-C8-O9-H31 -57°; hydrogen bond O9-H···N11 2.02 Å", "energy_above_the_lowest_kj_per_mol": 4.7}
{"conformer": "3", "shape": "C2-C3-Si4-C5 -48°; C3-Si4-C6-C7 -54°; Si4-C6-C7-C8 -163°; C6-C7-C8-O9 175°; C7-C8-O9-H31 -62°", "energy_above_the_lowest_kj_per_mol": 5.8}
{"conformer": "4", "shape": "C2-C3-Si4-C5 67°; C3-Si4-C6-C7 172°; Si4-C6-C7-C8 62°; C6-C7-C8-O9 173°; C7-C8-O9-H31 176°", "energy_above_the_lowest_kj_per_mol": 8.8}

### C#CC[Si@](C)(CCCO)n1nnc([P@@](C)CF)n1

{"conformer": "1", "shape": "C2-C3-Si4-C5 67°; C3-Si4-C6-C7 -34°; Si4-C6-C7-C8 -68°; C6-C7-C8-O9 -58°; C7-C8-O9-H31 81°; hydrogen bond O9-H···N18 1.99 Å", "energy_above_the_lowest_kj_per_mol": 0.0}
{"conformer": "2", "shape": "C2-C3-Si4-C5 66°; C3-Si4-C6-C7 -31°; Si4-C6-C7-C8 -67°; C6-C7-C8-O9 -59°; C7-C8-O9-H31 83°; hydrogen bond O9-H···N18 1.98 Å", "energy_above_the_lowest_kj_per_mol": 0.7}
{"conformer": "3", "shape": "C2-C3-Si4-C5 66°; C3-Si4-C6-C7 -57°; Si4-C6-C7-C8 -178°; C6-C7-C8-O9 -61°; C7-C8-O9-H31 179°", "energy_above_the_lowest_kj_per_mol": 13.2}
{"conformer": "4", "shape": "C2-C3-Si4-C5 64°; C3-Si4-C6-C7 177°; Si4-C6-C7-C8 -178°; C6-C7-C8-O9 62°; C7-C8-O9-H31 -177°", "energy_above_the_lowest_kj_per_mol": 13.6}
{"conformer": "5", "shape": "C2-C3-Si4-C5 68°; C3-Si4-C6-C7 -52°; Si4-C6-C7-C8 -79°; C6-C7-C8-O9 -57°; C7-C8-O9-H31 -68°", "energy_above_the_lowest_kj_per_mol": 14.2}

### CC(C)NC(=S)NC(F)F

{"conformer": "1", "shape": "C1-C2-N4-C5 152°; C2-N4-C5-S6 0°; N4-C5-N7-C8 23°; C5-N7-C8-F9 -66°", "energy_above_the_lowest_kj_per_mol": 0.0}
{"conformer": "2", "shape": "C1-C2-N4-C5 155°; C2-N4-C5-S6 -3°; N4-C5-N7-C8 172°; C5-N7-C8-F9 151°", "energy_above_the_lowest_kj_per_mol": 1.6}
{"conformer": "3", "shape": "C1-C2-N4-C5 -84°; C2-N4-C5-S6 0°; N4-C5-N7-C8 -32°; C5-N7-C8-F9 81°", "energy_above_the_lowest_kj_per_mol": 3.4}
{"conformer": "4", "shape": "C1-C2-N4-C5 80°; C2-N4-C5-S6 179°; N4-C5-N7-C8 -175°; C5-N7-C8-F9 98°", "energy_above_the_lowest_kj_per_mol": 3.9}
{"conformer": "5", "shape": "C1-C2-N4-C5 -62°; C2-N4-C5-S6 -3°; N4-C5-N7-C8 -27°; C5-N7-C8-F9 -50°", "energy_above_the_lowest_kj_per_mol": 14.7}

### Oc1nnc(C(F)(F)F)cc1C#C[C@H]1CCCNC1

{"conformer": "1", "shape": "H20-O1-C2-N3 1°; N4-C5-C6-F7 -60°; C13 on C14 axial", "energy_above_the_lowest_kj_per_mol": 0.0}
{"conformer": "2", "shape": "H20-O1-C2-N3 0°; N4-C5-C6-F7 -60°; C13 on C14 equatorial", "energy_above_the_lowest_kj_per_mol": 0.9}
{"conformer": "3", "shape": "H20-O1-C2-N3 0°; N4-C5-C6-F7 -59°; C13 on C14 equatorial", "energy_above_the_lowest_kj_per_mol": 3.8}
{"conformer": "4", "shape": "H20-O1-C2-N3 -180°; N4-C5-C6-F7 -60°; C13 on C14 equatorial", "energy_above_the_lowest_kj_per_mol": 11.1}
{"conformer": "5", "shape": "H20-O1-C2-N3 180°; N4-C5-C6-F7 -58°; C13 on C14 equatorial", "energy_above_the_lowest_kj_per_mol": 14.2}